Calculated positions (Å), molecules relaxed and distorted. Atoms in the order of the SMILES, hydrogens last

# CC(=O)ONC(=O)NC#N

540.0 kJ/mol higher:
atom x y z
C1 -0.987 -2.681 -0.557
C2 -0.882 -1.128 -0.305
O3 -1.588 -0.478 0.107
O4 0.541 -0.815 -0.727
N5 0.686 0.361 -0.561
C6 0.861 0.766 0.716
O7 1.140 0.054 1.713
N8 0.851 2.205 1.033
C9 0.877 2.970 0.179
N10 0.512 3.732 -0.709
H11 -2.064 -2.796 -0.412
H12 -0.622 -3.034 -1.534
H13 -0.642 -3.208 0.375
H14 0.179 1.068 -0.856
H15 1.098 2.449 2.140

Relaxed:
atom x y z
C1 -1.052 -2.625 -0.496
C2 -0.832 -1.155 -0.375
O3 -1.597 -0.324 0.013
O4 0.448 -0.843 -0.792
N5 0.771 0.494 -0.578
C6 0.940 0.781 0.771
O7 1.104 -0.028 1.641
N8 1.002 2.155 1.025
C9 0.738 3.100 0.116
N10 0.502 3.881 -0.707
H11 -2.114 -2.832 -0.432
H12 -0.637 -2.998 -1.429
H13 -0.532 -3.114 0.326
H14 0.123 1.099 -1.070
H15 1.137 2.410 1.989

# N#C/C=N\CS

Relaxed:
atom x y z
N1 -1.725 2.118 0.758
C2 -1.559 1.000 0.506
C3 -1.350 -0.401 0.193
N4 -0.211 -0.950 0.054
C5 0.980 -0.135 0.191
S6 1.668 0.248 -1.438
H7 -2.244 -1.000 0.071
H8 1.706 -0.694 0.772
H9 0.801 0.834 0.664
H10 1.931 -1.021 -1.771

277.9 kJ/mol higher:
atom x y z
N1 -1.725 2.118 0.758
C2 -1.559 1.000 0.506
C3 -1.350 -0.401 0.193
N4 0.131 -1.114 0.011
C5 0.980 -0.135 0.191
S6 1.668 0.248 -1.438
H7 -2.244 -1.000 0.071
H8 1.706 -0.694 0.772
H9 0.801 0.834 0.664
H10 1.931 -1.021 -1.771

# C/N=C(/CF)CC(=O)OC

133.8 kJ/mol higher:
atom x y z
C1 -0.552 0.978 -2.408
N2 0.077 -0.411 -2.092
C3 -0.189 -0.899 -0.878
C4 0.592 -2.164 -0.570
F5 -0.306 -3.080 -0.041
C6 -1.143 -0.353 0.106
C7 -0.477 0.713 1.025
O8 -0.682 1.858 0.850
O9 0.523 0.155 1.774
C10 1.233 1.133 2.528
H11 0.237 1.418 -2.933
H12 -1.011 1.388 -1.621
H13 -1.355 0.631 -3.253
H14 1.308 -1.985 0.203
H15 1.051 -2.526 -1.404
H16 -1.452 -1.157 0.825
H17 -2.097 0.189 -0.300
H18 1.924 0.507 3.114
H19 1.724 1.782 1.881
H20 0.500 1.677 3.203

Relaxed:
atom x y z
C1 -0.544 0.872 -2.457
N2 0.061 -0.386 -2.057
C3 -0.190 -0.888 -0.918
C4 0.540 -2.150 -0.555
F5 -0.354 -3.090 -0.055
C6 -1.131 -0.330 0.136
C7 -0.443 0.723 0.968
O8 -0.677 1.903 0.932
O9 0.501 0.175 1.750
C10 1.229 1.116 2.549
H11 0.225 1.479 -2.928
H12 -0.996 1.449 -1.649
H13 -1.297 0.662 -3.217
H14 1.273 -1.955 0.229
H15 1.020 -2.558 -1.439
H16 -1.440 -1.147 0.785
H17 -2.008 0.118 -0.320
H18 1.944 0.529 3.113
H19 1.735 1.836 1.913
H20 0.552 1.643 3.217

# C=C[C@H](c1ccc(C)cc1)[S@@](C)=O

Relaxed:
atom x y z
C1 0.202 2.190 -2.368
C2 0.132 0.909 -2.729
C3 -0.137 -0.239 -1.801
C4 -0.172 0.077 -0.337
C5 -1.337 -0.123 0.398
C6 -1.372 0.140 1.763
C7 -0.241 0.602 2.433
C8 -0.286 0.917 3.901
C9 0.927 0.793 1.694
C10 0.965 0.539 0.330
S11 1.155 -1.510 -2.149
C12 0.408 -2.834 -1.193
O13 0.986 -1.881 -3.575
H14 0.385 2.956 -3.107
H15 0.071 2.503 -1.342
H16 0.262 0.626 -3.767
H17 -1.063 -0.733 -2.110
H18 -2.226 -0.487 -0.100
H19 -2.289 -0.019 2.314
H20 -1.032 0.309 4.410
H21 0.679 0.743 4.371
H22 -0.547 1.965 4.062
H23 1.820 1.146 2.195
H24 1.881 0.701 -0.223
H25 0.395 -2.568 -0.137
H26 -0.597 -3.012 -1.572
H27 1.029 -3.710 -1.356

977.8 kJ/mol higher:
atom x y z
C1 0.384 2.087 -2.303
C2 -0.001 0.923 -2.680
C3 -0.081 -0.329 -1.714
C4 -0.197 0.175 -0.256
C5 -1.337 -0.055 0.506
C6 -1.338 0.085 1.703
C7 -0.158 0.622 2.529
C8 -0.312 0.907 3.833
C9 0.881 0.804 1.647
C10 0.828 0.431 0.363
S11 0.961 -1.453 -2.210
C12 0.485 -2.805 -1.084
O13 0.862 -1.862 -3.740
H14 0.632 2.840 -2.824
H15 0.064 2.416 -1.267
H16 0.334 0.515 -3.723
H17 -1.048 -0.903 -2.118
H18 -2.167 -0.483 -0.176
H19 -2.225 0.037 2.258
H20 -1.035 0.321 4.368
H21 0.537 0.800 4.345
H22 -0.679 1.893 3.970
H23 1.709 1.116 2.178
H24 1.905 0.625 -0.089
H25 0.394 -2.570 -0.348
H26 -0.680 -2.960 -1.511
H27 1.023 -3.578 -1.376

# O=C(CF)OO[N+](=O)[O-]

Relaxed:
atom x y z
O1 -0.483 0.964 1.058
C2 0.269 0.591 0.216
C3 1.773 0.671 0.326
F4 2.414 0.241 -0.803
O5 -0.102 0.006 -0.975
O6 -1.504 -0.007 -1.079
N7 -2.030 -1.173 -0.300
O8 -1.231 -1.845 0.263
O9 -3.211 -1.209 -0.401
H10 2.072 0.052 1.171
H11 2.035 1.707 0.525

473.1 kJ/mol higher:
atom x y z
O1 -0.686 1.073 1.088
C2 0.308 0.547 0.245
C3 1.596 0.767 0.241
F4 2.529 0.157 -0.882
O5 -0.160 -0.091 -1.010
O6 -1.563 0.029 -1.024
N7 -2.091 -1.297 -0.178
O8 -1.168 -1.803 0.408
O9 -3.146 -1.270 -0.471
H10 2.097 -0.098 1.210
H11 1.879 1.680 0.543

# CCCSC(=O)Cc1ccco1

92.1 kJ/mol higher:
atom x y z
C1 1.344 -1.158 1.617
C2 0.203 -1.801 2.390
C3 -0.878 -0.822 2.376
S4 -1.808 -0.573 0.902
C5 -1.122 1.016 0.544
O6 -0.415 1.640 1.297
C7 -1.482 1.520 -0.846
C8 -0.427 1.128 -1.818
C9 0.771 1.669 -2.154
C10 1.362 0.777 -3.105
C11 0.477 -0.235 -3.270
O12 -0.622 -0.040 -2.492
H13 1.061 -0.971 0.581
H14 2.218 -1.807 1.611
H15 1.627 -0.204 2.061
H16 -0.073 -2.750 1.928
H17 0.529 -2.029 3.408
H18 -0.788 0.054 2.930
H19 -1.803 -1.387 3.105
H20 -1.545 2.605 -0.786
H21 -2.442 1.116 -1.164
H22 1.181 2.583 -1.762
H23 2.312 0.878 -3.597
H24 0.470 -1.119 -3.879

Relaxed:
atom x y z
C1 1.344 -1.158 1.617
C2 0.203 -1.801 2.390
C3 -1.032 -0.916 2.498
S4 -1.808 -0.573 0.902
C5 -1.122 1.016 0.544
O6 -0.415 1.640 1.297
C7 -1.482 1.520 -0.846
C8 -0.427 1.128 -1.818
C9 0.771 1.669 -2.154
C10 1.362 0.777 -3.105
C11 0.477 -0.235 -3.270
O12 -0.622 -0.040 -2.492
H13 1.061 -0.971 0.581
H14 2.218 -1.807 1.611
H15 1.627 -0.204 2.061
H16 -0.073 -2.750 1.928
H17 0.529 -2.029 3.408
H18 -0.788 0.054 2.930
H19 -1.803 -1.387 3.105
H20 -1.545 2.605 -0.786
H21 -2.442 1.116 -1.164
H22 1.181 2.583 -1.762
H23 2.312 0.878 -3.597
H24 0.470 -1.119 -3.879